# Geometry, calculated (gas phase, Å, at the energy minimum)

22
C5H13N3O
H -2.6099 -0.6161 -0.0899
C 1.2910 -0.0078 0.9255
H -0.1693 -1.6110 -0.5736
H 1.8206 0.9256 -0.9369
H -0.5805 -2.0712 0.9310
H 1.6001 -0.8781 1.5135
N -3.0177 0.3082 -0.1309
H 1.5316 0.8731 1.5259
H 2.4121 -1.0207 -2.0660
O -2.5971 2.5300 0.0052
H -4.0014 0.4645 -0.0125
C -0.2310 -0.0654 0.7341
H 2.3406 -1.9378 -0.7341
H 3.1694 0.2139 -0.0729
C 2.1214 0.0587 -0.3490
C -2.1955 1.3818 -0.0833
H -0.1928 1.9901 0.0501
H -0.4886 0.8013 -1.2184
N -0.7306 -1.3541 0.2324
H -0.6851 0.0841 1.7170
C -0.7136 1.0626 -0.1810
N 1.9263 -1.1316 -1.1860

Structure: NCC[C@H](N)CC(N)=O